## Electron affinities of radicals (computed, isolated molecules, 298.15 K, machine-learned potential, ±0.5 kcal/mol)

radical	anion	electron affinity (kcal/mol)
C1=CN(c2ccccc2)C=C[N]1	C1=CN(c2ccccc2)C=C[N-]1	22.7